Bond dissociation enthalpies, calculated (gas phase, 298.15 K, some bonds left out, ±0.6 kcal/mol):

COCc1cccc(NC2SC2S(=O)(=O)c2nnco2)c1:

bond	radicals formed	bond dissociation enthalpy (kcal/mol)
C-O	[CH3] (methyl radical) + [O]Cc1cccc(NC2SC2S(=O)(=O)c2nnco2)c1	84.5
C-O	C[O] (methoxy radical) + [CH2]c1cccc(NC2SC2S(=O)(=O)c2nnco2)c1	74.9
C-C	[CH2]OC + O=S(=O)(c1nnco1)C1SC1Nc1c[c]ccc1	100.3
C-N	COCc1cccc([NH])c1 + O=S(=O)(c1nnco1)C1[CH]S1	79.4
C-S	COCc1cccc(NC2SC2[S](=O)=O)c1 + [c]1nnco1	81.8
C-H	[CH2]OCc1cccc(NC2SC2S(=O)(=O)c2nnco2)c1 + [H] (hydrogen atom)	97.5
C-H	CO[CH]c1cccc(NC2SC2S(=O)(=O)c2nnco2)c1 + [H] (hydrogen atom)	84.2
C-H	COCc1[c]ccc(NC2SC2S(=O)(=O)c2nnco2)c1 + [H] (hydrogen atom)	114.1
C-H	COCc1c[c]cc(NC2SC2S(=O)(=O)c2nnco2)c1 + [H] (hydrogen atom)	113.0
C-H	COCc1cc[c]c(NC2SC2S(=O)(=O)c2nnco2)c1 + [H] (hydrogen atom)	112.1
N-H	COCc1cccc([N]C2SC2S(=O)(=O)c2nnco2)c1 + [H] (hydrogen atom)	89.6
C-H	COCc1cccc(N[C]2SC2S(=O)(=O)c2nnco2)c1 + [H] (hydrogen atom)	95.8
C-H	COCc1cccc(NC2SC2S(=O)(=O)c2nn[c]o2)c1 + [H] (hydrogen atom)	123.0
C-H	COCc1[c]c(NC2SC2S(=O)(=O)c2nnco2)ccc1 + [H] (hydrogen atom)	113.8

Nc1nccc(C(=O)O)n1:

bond	radicals formed	bond dissociation enthalpy (kcal/mol)
C-N	[NH2] (amino radical) + O=C(O)c1ccn[c]n1	112.8
C-C	Nc1n[c]ccn1 + O=[C]O	100.2
C-O	Nc1nccc([C]=O)n1 + [OH] (hydroxyl radical)	112.6
N-H	[NH]c1nccc(C(=O)O)n1 + [H] (hydrogen atom)	104.5
C-H	Nc1n[c]cc(C(=O)O)n1 + [H] (hydrogen atom)	107.5
C-H	Nc1nc[c]c(C(=O)O)n1 + [H] (hydrogen atom)	118.3
O-H	Nc1nccc(C([O])=O)n1 + [H] (hydrogen atom)	112.6